Bonds broken and formed (computed, gas phase, 298.15 K, bond dissociation enthalpies in kcal/mol, ±0.5 kcal/mol):

CC(CS)CCN + hydrogen peroxide (OO) -> CC(CS)CCO + hydroxylamine (NO): ΔH -22.1 kcal/mol
  broken: C-N in CC(CS)CCN 85.2, O-O in hydrogen peroxide (OO) 50.1
  formed: C-O in CC(CS)CCO 93.8, N-O in hydroxylamine (NO) 63.6

C[Si](C)(C)CN + hydrogen fluoride (F) -> NF + C[Si](C)(C)C: ΔH 45.3 kcal/mol
  broken: N-C in C[Si](C)(C)CN 80.1, F-H in hydrogen fluoride (F) 136.3
  formed: N-F in NF 69.7, C-H in C[Si](C)(C)C 101.4

CCc1csnn1 + hydrogen sulfide (S) -> CCc1nnsc1S + hydrogen ([H][H]): ΔH 13.5 kcal/mol
  broken: C-H in CCc1csnn1 118.7, S-H in hydrogen sulfide (S) 90.9
  formed: C-S in CCc1nnsc1S 92.0, H-H in hydrogen ([H][H]) 104.1